Conformers (calculated, isolated molecules, atoms numbered as in the SMILES, hydrogens last, ±0.1 kcal/mol):

CC[C@@H]1C[C@H](C(=O)O)CC[C@@H]1S(C)(=O)=O

| conformer | shape | ΔE (kcal/mol) |
| --- | --- | --- |
| 1 | C1-C2-C3-C4 -172°; C4-C5-C6-O7 -120°; C5-C6-O8-H25 -180°; C10-C11-S12-C13 44°; C2 on C3 equatorial; C6 on C5 equatorial; S12 on C11 axial | 0.00 |
| 2 | C1-C2-C3-C4 -172°; C4-C5-C6-O7 0°; C5-C6-O8-H25 -180°; C10-C11-S12-C13 48°; C2 on C3 equatorial; C6 on C5 equatorial; S12 on C11 axial | 0.44 |
| 3 | C1-C2-C3-C4 -167°; C4-C5-C6-O7 -2°; C5-C6-O8-H25 180°; C10-C11-S12-C13 149°; C2 on C3 equatorial; C6 on C5 equatorial; S12 on C11 axial | 0.54 |
| 4 | C1-C2-C3-C4 -68°; C4-C5-C6-O7 70°; C5-C6-O8-H25 177°; C10-C11-S12-C13 46°; C2 on C3 equatorial; C6 on C5 equatorial; S12 on C11 axial | 1.51 |
| 5 | C1-C2-C3-C4 -67°; C4-C5-C6-O7 -88°; C5-C6-O8-H25 -177°; C10-C11-S12-C13 -84°; C2 on C3 equatorial; C6 on C5 equatorial; S12 on C11 axial | 2.21 |

NCCc1nnc([N+](=O)[O-])[nH]1

| conformer | shape | ΔE (kcal/mol) |
| --- | --- | --- |
| 1 | H12-N1-C2-C3 -72°; N1-C2-C3-C4 -64°; C2-C3-C4-N5 -139°; N6-C7-N8-O9 179°; hydrogen bond N11-H···N1 2.17 Å | 0.00 |
| 2 | H12-N1-C2-C3 -166°; N1-C2-C3-C4 -65°; C2-C3-C4-N5 -8°; N6-C7-N8-O9 0° | 3.25 |
| 3 | H12-N1-C2-C3 -62°; N1-C2-C3-C4 64°; C2-C3-C4-N5 2°; N6-C7-N8-O9 -180° | 4.31 |

C#CCCOCP(C)C

| conformer | shape | ΔE (kcal/mol) |
| --- | --- | --- |
| 1 | C2-C3-C4-O5 -180°; C3-C4-O5-C6 180°; C4-O5-C6-P7 180°; O5-C6-P7-C8 -51° | 0.00 |
| 2 | C2-C3-C4-O5 64°; C3-C4-O5-C6 -177°; C4-O5-C6-P7 174°; O5-C6-P7-C8 -52° | 0.52 |
| 3 | C2-C3-C4-O5 -66°; C3-C4-O5-C6 175°; C4-O5-C6-P7 -176°; O5-C6-P7-C8 -51° | 0.52 |
| 4 | C2-C3-C4-O5 -179°; C3-C4-O5-C6 -82°; C4-O5-C6-P7 178°; O5-C6-P7-C8 49° | 1.11 |
| 5 | C2-C3-C4-O5 -180°; C3-C4-O5-C6 -179°; C4-O5-C6-P7 -178°; O5-C6-P7-C8 -72° | 1.40 |